Tautomers, computed (gas phase, 298.15 K, ±1.7 kJ/mol)

tautomer A	tautomer B	ΔH (A to B) (kJ/mol)	ΔG (A to B) (kJ/mol)	B at equilibrium (%)
CC(=O)NCC(C)(C)N	CC(O)=NCC(C)(C)N	48.9	55.1	<1
CC(=O)NCC(C)(C)N	C=C(O)NCC(C)(C)N	104.0	107.4	<1